# Tautomers, computed (isolated molecules, 298.15 K, from a machine-learned potential, ±0.6 kcal/mol)

{"tautomer_a": "[O-][N+](O)=C1CCN(C(F)(F)F)CC1", "tautomer_b": "O=[N+]([O-])C1CCN(C(F)(F)F)CC1", "delta_h_a_to_b_kcal_per_mol": -11.5, "delta_g_a_to_b_kcal_per_mol": -11.5}